Bond lengths and angles of COC(=O)[C@@H]1[C@@H](S)[C@@H]2C[C@@H]3CCCC[C@H]3[C@H]2C[C@@H]1C(C)(C)C, calculated (isolated molecules, atoms numbered as in the SMILES, hydrogens last)

bond,length (Å)
C1-O2,1.431
O2-C3,1.342
C3=O4,1.208
C3-C5,1.508
C5-C6,1.542
C6-S7,1.824
C6-C8,1.518
C8-C9,1.530
C9-C10,1.529
C10-C11,1.515
C11-C12,1.534
C12-C13,1.533
C13-C14,1.534
C14-C15,1.519
C15-C16,1.548
C16-C17,1.516
C17-C18,1.544
C18-C19,1.570
C19-C20,1.531
C19-C21,1.533
C19-C22,1.536
C18-C5,1.566
C16-C8,1.533
C15-C10,1.535
C1-H23,1.088
C1-H24,1.087
C1-H25,1.084
C5-H26,1.094
C6-H27,1.087
S7-H28,1.337
C8-H29,1.099
C9-H30,1.095
C9-H31,1.089
C10-H32,1.099
C11-H33,1.092
C11-H34,1.094
C12-H35,1.094
C12-H36,1.091
C13-H37,1.091
C13-H38,1.094
C14-H39,1.092
C14-H40,1.094
C15-H41,1.097
C16-H42,1.092
C17-H43,1.095
C17-H44,1.088
C18-H45,1.094
C20-H46,1.091
C20-H47,1.090
C20-H48,1.092
C21-H49,1.092
C21-H50,1.089
C21-H51,1.088
C22-H52,1.091
C22-H53,1.091
C22-H54,1.088

angle,value (degrees)
C1-O2-C3,114.6
O2-C3-O4,122.9
O2-C3-C5,110.9
O4-C3-C5,126.2
C3-C5-C6,112.2
C3-C5-C18,112.4
C6-C5-C18,115.9
C5-C6-S7,111.8
C5-C6-C8,107.0
S7-C6-C8,107.5
C6-C8-C9,122.5
C6-C8-C16,110.3
C9-C8-C16,103.8
C8-C9-C10,98.7